## Acidities of Oc1ccc(C2CC2)o1 (computed, isolated molecules, 298.15 K, machine-learned potential, ±2 kJ/mol)

| ion formed | atom | deprotonation enthalpy (kJ/mol) |
| --- | --- | --- |
| [O-]c1ccc(C2CC2)o1 | O | 1424.1 |